**Conformers (calculated, isolated molecules, atoms numbered as in the SMILES, hydrogens last, ±0.1 kcal/mol)**

CCC/C(=N/CCC(=O)O)OC

conformer: shape | energy above the lowest (kcal/mol)
- 1: C1-C2-C3-C4 -178°; C2-C3-C4-N5 -96°; C4-N5-C6-C7 165°; N5-C6-C7-C8 60°; C6-C7-C8-O9 137°; hydrogen bond O10-H···N5 1.79 Å | 0.00
- 2: C1-C2-C3-C4 -67°; C2-C3-C4-N5 98°; C4-N5-C6-C7 165°; N5-C6-C7-C8 60°; C6-C7-C8-O9 137°; hydrogen bond O10-H···N5 1.79 Å | 0.39
- 3: C1-C2-C3-C4 72°; C2-C3-C4-N5 11°; C4-N5-C6-C7 170°; N5-C6-C7-C8 -65°; C6-C7-C8-O9 -26° | 0.91
- 4: C1-C2-C3-C4 63°; C2-C3-C4-N5 72°; C4-N5-C6-C7 170°; N5-C6-C7-C8 60°; C6-C7-C8-O9 135°; hydrogen bond O10-H···N5 1.79 Å | 0.96

CCC/C(=N\CCC(=O)O)OC

- 1: C1-C2-C3-C4 178°; C2-C3-C4-N5 81°; C4-N5-C6-C7 143°; N5-C6-C7-C8 61°; C6-C7-C8-O9 142°; hydrogen bond O10-H···N5 1.77 Å | 0.00
- 2: C1-C2-C3-C4 58°; C2-C3-C4-N5 73°; C4-N5-C6-C7 143°; N5-C6-C7-C8 60°; C6-C7-C8-O9 141°; hydrogen bond O10-H···N5 1.77 Å | 0.03
- 3: C1-C2-C3-C4 62°; C2-C3-C4-N5 -113°; C4-N5-C6-C7 152°; N5-C6-C7-C8 60°; C6-C7-C8-O9 140°; hydrogen bond O10-H···N5 1.77 Å | 0.05
- 4: C1-C2-C3-C4 -178°; C2-C3-C4-N5 166°; C4-N5-C6-C7 165°; N5-C6-C7-C8 60°; C6-C7-C8-O9 136°; hydrogen bond O10-H···N5 1.78 Å | 0.92

CCC/C(=N/CCc1ccccc1)OC

- 1: C1-C2-C3-C4 -73°; C2-C3-C4-N5 -11°; C4-N5-C6-C7 -178°; N5-C6-C7-C8 66°; C6-C7-C8-C9 95° | 0.00
- 2: C1-C2-C3-C4 179°; C2-C3-C4-N5 2°; C4-N5-C6-C7 154°; N5-C6-C7-C8 -66°; C6-C7-C8-C9 87° | 0.22
- 3: C1-C2-C3-C4 178°; C2-C3-C4-N5 3°; C4-N5-C6-C7 172°; N5-C6-C7-C8 -65°; C6-C7-C8-C9 83° | 0.24
- 4: C1-C2-C3-C4 179°; C2-C3-C4-N5 0°; C4-N5-C6-C7 177°; N5-C6-C7-C8 179°; C6-C7-C8-C9 -91° | 0.54
- 5: C1-C2-C3-C4 179°; C2-C3-C4-N5 0°; C4-N5-C6-C7 85°; N5-C6-C7-C8 177°; C6-C7-C8-C9 -88° | 0.62

CCC/C(=N\COC(F)(F)F)OC

- 1: C1-C2-C3-C4 -179°; C2-C3-C4-N5 104°; C4-N5-C6-O7 -66°; N5-C6-O7-C8 178°; C6-O7-C8-F9 58° | 0.00
- 2: C1-C2-C3-C4 179°; C2-C3-C4-N5 86°; C4-N5-C6-O7 119°; N5-C6-O7-C8 -86°; C6-O7-C8-F9 -178° | 0.50
- 3: C1-C2-C3-C4 -64°; C2-C3-C4-N5 108°; C4-N5-C6-O7 -175°; N5-C6-O7-C8 68°; C6-O7-C8-F9 43° | 0.77
- 4: C1-C2-C3-C4 -178°; C2-C3-C4-N5 -93°; C4-N5-C6-O7 -76°; N5-C6-O7-C8 -69°; C6-O7-C8-F9 -47° | 0.84
- 5: C1-C2-C3-C4 -63°; C2-C3-C4-N5 108°; C4-N5-C6-O7 -179°; N5-C6-O7-C8 -68°; C6-O7-C8-F9 -43° | 0.96